**Computed conformers (isolated molecules, atoms numbered as in the SMILES, hydrogens last, ±0.4 kJ/mol)**

**CC[C@H](O)[C@@H](O)OC(F)(F)F**

conformer	shape	relative energy (kJ/mol)
1	C1-C2-C3-O4 -61°; C2-C3-O4-H18 -176°; C2-C3-C5-O6 176°; C3-C5-O6-H20 -169°; C3-C5-O7-C8 151°	0.0
2	C1-C2-C3-O4 62°; C2-C3-O4-H18 -178°; C2-C3-C5-O6 179°; C3-C5-O6-H20 -169°; C3-C5-O7-C8 153°	1.9
3	C1-C2-C3-O4 55°; C2-C3-O4-H18 162°; C2-C3-C5-O6 74°; C3-C5-O6-H20 35°; C3-C5-O7-C8 151°; hydrogen bond O6-H···O4 2.15 Å	3.9
4	C1-C2-C3-O4 62°; C2-C3-O4-H18 -169°; C2-C3-C5-O6 177°; C3-C5-O6-H20 64°; C3-C5-O7-C8 150°; hydrogen bond O4-H···O6 2.28 Å	7.7
5	C1-C2-C3-O4 -173°; C2-C3-O4-H18 -74°; C2-C3-C5-O6 67°; C3-C5-O6-H20 -179°; C3-C5-O7-C8 152°	10.1

**CC[C@H](O)[C@H](O)[SiH3]**

conformer	shape	relative energy (kJ/mol)
1	C1-C2-C3-O4 -65°; C2-C3-O4-H14 -176°; C2-C3-C5-O6 -179°; C3-C5-O6-H16 -175°	0.0
2	C1-C2-C3-O4 -63°; C2-C3-O4-H14 69°; C2-C3-C5-O6 -170°; C3-C5-O6-H16 -53°	0.5
3	C1-C2-C3-O4 -60°; C2-C3-O4-H14 165°; C2-C3-C5-O6 64°; C3-C5-O6-H16 43°; hydrogen bond O6-H···O4 2.25 Å	0.7
4	C1-C2-C3-O4 -178°; C2-C3-O4-H14 -175°; C2-C3-C5-O6 179°; C3-C5-O6-H16 -177°	1.6
5	C1-C2-C3-O4 -70°; C2-C3-O4-H14 142°; C2-C3-C5-O6 -177°; C3-C5-O6-H16 -70°	5.3

**CCC[C@H](O)[C@H](O)CC#N**

conformer	shape	relative energy (kJ/mol)
1	C1-C2-C3-C4 -179°; C2-C3-C4-O5 -69°; C3-C4-O5-H19 66°; C3-C4-C6-O7 -179°; C4-C6-O7-H21 -42°; hydrogen bond O7-H···O5 2.15 Å	0.0
2	C1-C2-C3-C4 -59°; C2-C3-C4-O5 -60°; C3-C4-O5-H19 49°; C3-C4-C6-O7 -63°; C4-C6-O7-H21 177°	1.2
3	C1-C2-C3-C4 -173°; C2-C3-C4-O5 63°; C3-C4-O5-H19 57°; C3-C4-C6-O7 -53°; C4-C6-O7-H21 -67°	1.6
4	C1-C2-C3-C4 -62°; C2-C3-C4-O5 -53°; C3-C4-O5-H19 -74°; C3-C4-C6-O7 63°; C4-C6-O7-H21 165°	2.5
5	C1-C2-C3-C4 -66°; C2-C3-C4-O5 -68°; C3-C4-O5-H19 65°; C3-C4-C6-O7 180°; C4-C6-O7-H21 -41°; hydrogen bond O7-H···O5 2.14 Å	2.8